Computed positions (Å) and forces (eV/Å, ±0.009), distorted molecules. Atoms in the order of the SMILES, hydrogens last

# N#CNC(=O)NCF

Energy above the relaxed shape: 1.37 eV

N1: at (-0.48, -1.37, -2.96); force (0.92, -0.85, 5.87)
C2: at (-0.31, -1.58, -1.76); force (-1.16, 0.33, -6.81)
N3: at (-0.22, -1.80, -0.47); force (0.78, 1.17, 4.77)
C4: at (0.10, -0.72, 0.47); force (2.28, 2.41, 0.26)
O5: at (0.47, -0.91, 1.62); force (-1.38, -1.29, -1.30)
N6: at (0.28, 0.64, -0.01); force (-1.24, -5.37, -3.15)
C7: at (0.24, 1.67, 0.90); force (1.65, 2.54, -2.36)
F8: at (-1.03, 2.00, 1.11); force (-2.23, 0.50, 1.53)
H9: at (-0.15, -2.66, 0.14); force (-0.24, 0.81, -2.10)
H10: at (-0.11, 0.76, -0.99); force (0.63, 0.41, 1.73)
H11: at (0.62, 2.54, 0.26); force (0.25, -0.69, 1.43)
H12: at (0.81, 1.46, 1.79); force (-0.25, 0.02, 0.13)

Bond to hydrogen, length, relaxed length, force on H away from its neighbour:
N3–H9 1.06 1.01 -1.89
N6–H10 1.06 1.00 -1.78
C7–H11 1.14 1.09 -1.24
C7–H12 1.08 1.09 -0.03

# O=C[C@@H](/C=C\C(F)(F)F)Oc1ccccc1

Energy above the relaxed shape: 0.81 eV

O1: at (3.58, 0.51, -1.23); force (-0.45, -0.15, -0.15)
C2: at (2.87, 0.51, -0.26); force (0.92, 0.42, 0.34)
C3: at (1.37, 0.24, -0.23); force (1.25, 0.03, -3.63)
C4: at (1.02, -0.80, -1.28); force (-0.52, -0.74, 0.69)
C5: at (0.76, -0.72, -2.59); force (0.51, 1.30, 1.03)
C6: at (0.83, 0.57, -3.35); force (-1.11, -0.12, -0.68)
F7: at (1.11, 1.69, -2.65); force (-0.18, -0.78, -0.22)
F8: at (-0.40, 0.77, -3.94); force (0.87, 0.13, 0.42)
F9: at (1.71, 0.48, -4.34); force (0.19, 0.22, -0.16)
O10: at (1.10, -0.09, 1.02); force (-0.42, -1.10, 3.10)
C11: at (-0.19, -0.05, 1.47); force (-1.11, -1.44, 0.94)
C12: at (-1.28, 0.27, 0.68); force (-0.61, 1.01, -1.51)
C13: at (-2.60, 0.22, 1.19); force (2.52, -0.06, 0.65)
C14: at (-2.83, -0.17, 2.49); force (-0.56, -0.31, -0.31)
C15: at (-1.78, -0.59, 3.29); force (2.63, 1.16, -4.00)
C16: at (-0.45, -0.58, 2.76); force (0.57, 0.12, 1.15)
H17: at (3.30, 0.76, 0.73); force (-0.23, -0.08, -0.02)
H18: at (0.90, 1.14, -0.51); force (-0.49, 1.50, -0.27)
H19: at (0.90, -1.77, -0.82); force (0.06, -0.29, -0.06)
H20: at (0.48, -1.58, -3.16); force (0.01, -0.14, -0.20)
H21: at (-1.15, 0.66, -0.39); force (-0.14, -0.66, 1.56)
H22: at (-3.32, 0.57, 0.53); force (-1.65, 0.37, -0.89)
H23: at (-3.84, -0.23, 2.88); force (0.04, 0.18, -0.04)
H24: at (-1.94, -0.87, 4.23); force (-0.48, -1.17, 3.35)
H25: at (0.44, -0.93, 3.40); force (-1.60, 0.60, -1.10)

Bond to hydrogen, length, relaxed length, force on H away from its neighbour:
C2–H17 1.11 1.10 -0.13
C3–H18 1.05 1.09 1.57
C4–H19 1.08 1.09 0.23
C5–H20 1.07 1.09 0.22
C12–H21 1.15 1.08 -1.70
C13–H22 1.04 1.08 1.84
C14–H23 1.08 1.09 -0.06
C15–H24 0.99 1.09 3.58
C16–H25 1.15 1.09 -2.03